# Calculated acidities of C=CC(OC(=O)CBr)C(C)C (gas phase, 298.15 K, from a machine-learned potential, ±0.5 kcal/mol)

ion formed: atom | deprotonation enthalpy (kcal/mol)
- C=CC(OC(=O)[CH-]Br)C(C)C: C | 358.4